**Computed effects of one substituent (isolated molecules, 298.15 K, machine-learned potential, ±2 kJ/mol)**

**Bond dissociation enthalpy**

substituent,molecule,product,bond dissociation enthalpy (kJ/mol)
methoxy,3-methoxypyridine (COc1cccnc1),COc1c[c]cnc1 + [H],471
dimethylphosphino,3-dimethylphosphinopyridine (CP(C)c1cccnc1),CP(C)c1c[c]cnc1 + [H],471
trimethylsilyl,3-trimethylsilylpyridine (C[Si](C)(C)c1cccnc1),C[Si](C)(C)c1c[c]cnc1 + [H],472
amino,3-aminopyridine (Nc1cccnc1),Nc1c[c]cnc1 + [H],472
methyl,3-methylpyridine (Cc1cccnc1),Cc1c[c]cnc1 + [H],472
isopropyl,3-isopropylpyridine (CC(C)c1cccnc1),CC(C)c1c[c]cnc1 + [H],472
ethyl,3-ethylpyridine (CCc1cccnc1),CCc1c[c]cnc1 + [H],472
cyclobutyl,3-cyclobutylpyridine (c1cncc(C2CCC2)c1),[c]1cncc(C2CCC2)c1 + [H],472
4-aminophenyl,3-(4-aminophenyl)pyridine (Nc1ccc(-c2cccnc2)cc1),Nc1ccc(-c2c[c]cnc2)cc1 + [H],472
cyclopropyl,3-cyclopropylpyridine (c1cncc(C2CC2)c1),[c]1cncc(C2CC2)c1 + [H],472
benzyl,3-benzylpyridine (c1ccc(Cc2cccnc2)cc1),[c]1cncc(Cc2ccccc2)c1 + [H],472
isopropenyl,3-isopropenylpyridine (C=C(C)c1cccnc1),C=C(C)c1c[c]cnc1 + [H],473
4-methylphenyl,3-(4-methylphenyl)pyridine (Cc1ccc(-c2cccnc2)cc1),Cc1ccc(-c2c[c]cnc2)cc1 + [H],473
methoxymethyl,3-methoxymethylpyridine (COCc1cccnc1),COCc1c[c]cnc1 + [H],473
phenyl,3-phenylpyridine (c1ccc(-c2cccnc2)cc1),[c]1cncc(-c2ccccc2)c1 + [H],473
acetamido,3-acetamidopyridine (CC(=O)Nc1cccnc1),CC(=O)Nc1c[c]cnc1 + [H],473
vinyl,3-vinylpyridine (C=Cc1cccnc1),C=Cc1c[c]cnc1 + [H],473
propargyl,3-propargylpyridine (C#CCc1cccnc1),C#CCc1c[c]cnc1 + [H],473
dihydroxyboryl,3-dihydroxyborylpyridine (OB(O)c1cccnc1),OB(O)c1c[c]cnc1 + [H],473
4-fluorophenyl,3-(4-fluorophenyl)pyridine (Fc1ccc(-c2cccnc2)cc1),Fc1ccc(-c2c[c]cnc2)cc1 + [H],473
bromo,3-bromopyridine (Brc1cccnc1),Brc1c[c]cnc1 + [H],473
fluoro,3-fluoropyridine (Fc1cccnc1),Fc1c[c]cnc1 + [H],473
acetoxy,3-acetoxypyridine (CC(=O)Oc1cccnc1),CC(=O)Oc1c[c]cnc1 + [H],473
2-oxopropyl,3-(2-oxopropyl)pyridine (CC(=O)Cc1cccnc1),CC(=O)Cc1c[c]cnc1 + [H],473
chloro,3-chloropyridine (Clc1cccnc1),Clc1c[c]cnc1 + [H],474
oxiranyl,3-oxiranylpyridine (c1cncc(C2CO2)c1),[c]1cncc(C2CO2)c1 + [H],474
carboxymethyl,3-carboxymethylpyridine (O=C(O)Cc1cccnc1),O=C(O)Cc1c[c]cnc1 + [H],474
4-pyridyl,3-(4-pyridyl)pyridine (c1cncc(-c2ccncc2)c1),[c]1cncc(-c2ccncc2)c1 + [H],474
chloromethyl,3-chloromethylpyridine (ClCc1cccnc1),ClCc1c[c]cnc1 + [H],474
methylsulfinyl,3-methylsulfinylpyridine (CS(=O)c1cccnc1),CS(=O)c1c[c]cnc1 + [H],474
4-cyanophenyl,3-(4-cyanophenyl)pyridine (N#Cc1ccc(-c2cccnc2)cc1),N#Cc1ccc(-c2c[c]cnc2)cc1 + [H],474
trifluoromethoxy,3-trifluoromethoxypyridine (FC(F)(F)Oc1cccnc1),FC(F)(F)Oc1c[c]cnc1 + [H],474
4-nitrophenyl,3-(4-nitrophenyl)pyridine (O=[N+]([O-])c1ccc(-c2cccnc2)cc1),O=[N+]([O-])c1ccc(-c2c[c]cnc2)cc1 + [H],474
carbamoyl,3-carbamoylpyridine (NC(=O)c1cccnc1),NC(=O)c1c[c]cnc1 + [H],475
formyl,3-formylpyridine (O=Cc1cccnc1),O=Cc1c[c]cnc1 + [H],475
difluoromethyl,3-difluoromethylpyridine (FC(F)c1cccnc1),FC(F)c1c[c]cnc1 + [H],475
carboxy,3-carboxypyridine (O=C(O)c1cccnc1),O=C(O)c1c[c]cnc1 + [H],475
methylsulfonyl,3-methylsulfonylpyridine (CS(=O)(=O)c1cccnc1),CS(=O)(=O)c1c[c]cnc1 + [H],476
trifluoromethyl,3-trifluoromethylpyridine (FC(F)(F)c1cccnc1),FC(F)(F)c1c[c]cnc1 + [H],476
cyano,3-cyanopyridine (N#Cc1cccnc1),N#Cc1c[c]cnc1 + [H],477

substituent,molecule,product,bond dissociation enthalpy (kJ/mol)
dimethylamino,COC(=O)CNc1cccc(N(C)C)c1,COC(=O)CNc1c[c]cc(N(C)C)c1 + [H],469
tert-butyl,COC(=O)CNc1cccc(C(C)(C)C)c1,COC(=O)CNc1c[c]cc(C(C)(C)C)c1 + [H],469
isopropyl,COC(=O)CNc1cccc(C(C)C)c1,COC(=O)CNc1c[c]cc(C(C)C)c1 + [H],469
formyl,COC(=O)CNc1cccc(C=O)c1,COC(=O)CNc1c[c]cc(C=O)c1 + [H],469
ethyl,CCc1cccc(NCC(=O)OC)c1,CCc1c[c]cc(NCC(=O)OC)c1 + [H],470
aminomethyl,COC(=O)CNc1cccc(CN)c1,COC(=O)CNc1c[c]cc(CN)c1 + [H],470
methyl,COC(=O)CNc1cccc(C)c1,COC(=O)CNc1c[c]cc(C)c1 + [H],470
methoxy,COC(=O)CNc1cccc(OC)c1,COC(=O)CNc1c[c]cc(OC)c1 + [H],470
amino,COC(=O)CNc1cccc(N)c1,COC(=O)CNc1c[c]cc(N)c1 + [H],470
methylthio,COC(=O)CNc1cccc(SC)c1,COC(=O)CNc1c[c]cc(SC)c1 + [H],470
H,COC(=O)CNc1ccccc1,COC(=O)CNc1c[c]ccc1 + [H],470
cyclopropyl,COC(=O)CNc1cccc(C2CC2)c1,COC(=O)CNc1c[c]cc(C2CC2)c1 + [H],470
mercapto,COC(=O)CNc1cccc(S)c1,COC(=O)CNc1c[c]cc(S)c1 + [H],470
phenyl,COC(=O)CNc1cccc(-c2ccccc2)c1,COC(=O)CNc1c[c]cc(-c2ccccc2)c1 + [H],470
hydroxymethyl,COC(=O)CNc1cccc(CO)c1,COC(=O)CNc1c[c]cc(CO)c1 + [H],470
vinyl,C=Cc1cccc(NCC(=O)OC)c1,C=Cc1c[c]cc(NCC(=O)OC)c1 + [H],471
hydroxy,COC(=O)CNc1cccc(O)c1,COC(=O)CNc1c[c]cc(O)c1 + [H],471
bromo,COC(=O)CNc1cccc(Br)c1,COC(=O)CNc1c[c]cc(Br)c1 + [H],471
acetamido,COC(=O)CNc1cccc(NC(C)=O)c1,COC(=O)CNc1c[c]cc(NC(C)=O)c1 + [H],471
acetyl,COC(=O)CNc1cccc(C(C)=O)c1,COC(=O)CNc1c[c]cc(C(C)=O)c1 + [H],471
carbamoyl,COC(=O)CNc1cccc(C(N)=O)c1,COC(=O)CNc1c[c]cc(C(N)=O)c1 + [H],471
chloro,COC(=O)CNc1cccc(Cl)c1,COC(=O)CNc1c[c]cc(Cl)c1 + [H],471
methoxycarbonyl,COC(=O)CNc1cccc(C(=O)OC)c1,COC(=O)CNc1c[c]cc(C(=O)OC)c1 + [H],472
ethynyl,C#Cc1cccc(NCC(=O)OC)c1,C#Cc1c[c]cc(NCC(=O)OC)c1 + [H],472
fluoro,COC(=O)CNc1cccc(F)c1,COC(=O)CNc1c[c]cc(F)c1 + [H],472
acetoxy,COC(=O)CNc1cccc(OC(C)=O)c1,COC(=O)CNc1c[c]cc(OC(C)=O)c1 + [H],472
carboxy,COC(=O)CNc1cccc(C(=O)O)c1,COC(=O)CNc1c[c]cc(C(=O)O)c1 + [H],472
methylsulfonyl,COC(=O)CNc1cccc(S(C)(=O)=O)c1,COC(=O)CNc1c[c]cc(S(C)(=O)=O)c1 + [H],472
trifluoromethyl,COC(=O)CNc1cccc(C(F)(F)F)c1,COC(=O)CNc1c[c]cc(C(F)(F)F)c1 + [H],473
cyano,COC(=O)CNc1cccc(C#N)c1,COC(=O)CNc1c[c]cc(C#N)c1 + [H],473
nitro,COC(=O)CNc1cccc([N+](=O)[O-])c1,COC(=O)CNc1c[c]cc([N+](=O)[O-])c1 + [H],474

**Deprotonation enthalpy**

substituent,molecule,product,deprotonation enthalpy (kJ/mol)
formyl,N#CC(CC=O)c1ccc(F)cc1,N#C[C-](CC=O)c1ccc(F)cc1,1432
dimethylamino,CN(C)CC(C#N)c1ccc(F)cc1,CN(C)C[C-](C#N)c1ccc(F)cc1,1449
4-methylphenyl,Cc1ccc(CC(C#N)c2ccc(F)cc2)cc1,Cc1ccc(C[C-](C#N)c2ccc(F)cc2)cc1,1459
4-aminophenyl,N#CC(Cc1ccc(N)cc1)c1ccc(F)cc1,N#C[C-](Cc1ccc(N)cc1)c1ccc(F)cc1,1463
ethyl,CCCC(C#N)c1ccc(F)cc1,CCC[C-](C#N)c1ccc(F)cc1,1468
H,CC(C#N)c1ccc(F)cc1,C[C-](C#N)c1ccc(F)cc1,1468